**Computed enthalpies of isomers (gas phase, 298.15 K)**

**C12H16F3N3O2S (±1.3 kJ/mol)**

isomer	enthalpy above the lowest of these (kJ/mol)
OCC[C@H]1[C@H](OC(F)(F)F)CC[C@@H]1SCc1nccnn1	0
OCC[C@H]1[C@@H](OC(F)(F)F)CC[C@@H]1SCc1nccnn1	7
OCC[C@@H]1[C@H](OC(F)(F)F)CC[C@@H]1SCc1nccnn1	12
OCC[C@H]1[C@H](OC(F)(F)F)CC[C@H]1SCc1nccnn1	14

**C15H26N4O2Si (±1.3 kJ/mol)**

isomer	enthalpy above the lowest of these (kJ/mol)
C[Si](C)(C)[C@H]1CC[C@H](OC(=O)c2nn[nH]n2)[C@H]2CCCC[C@@H]21	0
C[Si](C)(C)[C@H]1CC[C@H](OC(=O)c2nn[nH]n2)[C@H]2CCCC[C@H]21	6
C[Si](C)(C)[C@H]1CC[C@H](OC(=O)c2nn[nH]n2)[C@@H]2CCCC[C@@H]21	9
C[Si](C)(C)[C@H]1CC[C@H](OC(=O)c2nn[nH]n2)[C@@H]2CCCC[C@H]21	29

**C2H6BClO (±1 kJ/mol)**

isomer	enthalpy above the lowest of these (kJ/mol)
OBCCCl	0
OCCBCl	71
OCBCCl	199

**C13H20N4O2S (±1.3 kJ/mol)**

isomer	enthalpy above the lowest of these (kJ/mol)
CS(=O)(=O)[C@H]1C[C@H](C[C@H]2CCCc3ncnnc32)CN1	0
CS(=O)(=O)[C@H]1C[C@@H](C[C@H]2CCCc3ncnnc32)CN1	0
CS(=O)(=O)[C@H]1C[C@H](C[C@@H]2CCCc3ncnnc32)CN1	2
CS(=O)(=O)[C@H]1C[C@@H](C[C@@H]2CCCc3ncnnc32)CN1	3

**C6H9BrN2O (±0.8 kJ/mol)**

isomer	enthalpy above the lowest of these (kJ/mol)
CO/C(CBr)=N/CCC#N	0
CO/C(CBr)=N\CCC#N	13

**C16H28O2S2 (±1.3 kJ/mol)**

isomer	enthalpy above the lowest of these (kJ/mol)
O=S(=O)(CC1CCC1)[C@H]1CSCCC[C@@H]2CCCC[C@H]21	0
O=S(=O)(CC1CCC1)[C@H]1CSCCC[C@H]2CCCC[C@H]21	13
O=S(=O)(CC1CCC1)[C@H]1CSCCC[C@@H]2CCCC[C@@H]21	15
O=S(=O)(CC1CCC1)[C@H]1CSCCC[C@H]2CCCC[C@@H]21	16

**C5H7NO5S2 (±1 kJ/mol)**

isomer	enthalpy above the lowest of these (kJ/mol)
O=C(O)[C@H]1C[C@H]([N+](=O)[O-])S[C@H](O)S1	0
O=C(O)[C@H]1C[C@H]([N+](=O)[O-])S[C@@H](O)S1	3
O=C(O)[C@H]1C[C@@H]([N+](=O)[O-])S[C@H](O)S1	7

**C10H10O2 (±2 kJ/mol)**

isomer	enthalpy above the lowest of these (kJ/mol)
CCc1ccc2cc(O)oc2c1	0
O=C(Cc1ccccc1)[C@H]1CO1	116
OC[C@H]1C=C1Oc1ccccc1	294
CC#CCC(=O)C(=O)CC#CC	334
C#CCC(=O)/C(=C/C=C)[C@H]1CO1	389